**Conformers, computed (isolated molecules, atoms numbered as in the SMILES, hydrogens last, ±0.4 kJ/mol)**

O=C(O)[C@@]12CCC[C@H]1CC[C@@H]2Oc1ccccc1:

conformer: shape | relative energy (kJ/mol)
- 1: O1-C2-O3-H19 1°; O1-C2-C4-C5 152°; C10-C11-O12-C13 75°; C11-O12-C13-C14 -179° | 0.0
- 2: O1-C2-O3-H19 -1°; O1-C2-C4-C5 -21°; C10-C11-O12-C13 160°; C11-O12-C13-C14 5° | 1.1
- 3: O1-C2-O3-H19 0°; O1-C2-C4-C5 -25°; C10-C11-O12-C13 75°; C11-O12-C13-C14 -1° | 2.4

O=C(O)[C@@]12CCC[C@H]1CC[C@H]2Oc1ccccc1:

- 1: O1-C2-O3-H19 -2°; O1-C2-C4-C5 -137°; C10-C11-O12-C13 -164°; C11-O12-C13-C14 1° | 0.0
- 2: O1-C2-O3-H19 -3°; O1-C2-C4-C5 -139°; C10-C11-O12-C13 -167°; C11-O12-C13-C14 6° | 0.0
- 3: O1-C2-O3-H19 -1°; O1-C2-C4-C5 -173°; C10-C11-O12-C13 -74°; C11-O12-C13-C14 -1° | 1.8

CC(C)(C)[C@@H]1CCC[C@@H]2CNCS[C@@H]21:

- 1: C1-C2-C5-C6 -74°; C2 on C5 equatorial; C10 on C9 equatorial; S13 on C14 axial; C8 on C9 axial; C5 on C14 equatorial | 0.0
- 2: C1-C2-C5-C6 168°; C2 on C5 equatorial; C10 on C9 equatorial; S13 on C14 axial; C8 on C9 axial; C5 on C14 equatorial | 10.5
- 3: C1-C2-C5-C6 46° | 30.7

C=C(C)[C@@H]1C(=O)N[C@@H]1N:

- 1: C1-C2-C4-C5 1°; N7-C8-N9-H18 73° | 0.0
- 2: C1-C2-C4-C5 2°; N7-C8-N9-H18 -69° | 1.6
- 3: C1-C2-C4-C5 -160°; N7-C8-N9-H18 173° | 7.3
- 4: C1-C2-C4-C5 -156°; N7-C8-N9-H18 -49° | 9.9

C=C(C)[C@@H]1C(=O)N[C@H]1N:

- 1: C1-C2-C4-C5 116°; N7-C8-N9-H18 -75° | 0.0
- 2: C1-C2-C4-C5 -141°; N7-C8-N9-H18 -176° | 0.6
- 3: C1-C2-C4-C5 -10°; N7-C8-N9-H18 63° | 1.9
- 4: C1-C2-C4-C5 -138°; N7-C8-N9-H18 152° | 10.5

CC[C@@H]1C[C@@H]1[N+](=O)[O-]:

- 1: C1-C2-C3-C4 150°; C4-C5-N6-O7 165° | 0.0
- 2: C1-C2-C3-C4 -85°; C4-C5-N6-O7 -14° | 1.9